Bond dissociation enthalpies (computed, gas phase, 298.15 K, from a machine-learned potential, ±0.5 kcal/mol):

**C[Si](C)(C)c1ccnnn1**

| bond | radicals formed | bond dissociation enthalpy (kcal/mol) |
| --- | --- | --- |
| C-Si | [CH3] + C[Si](C)c1ccnnn1 | 93.9 |
| C-Si | C[Si](C)C + [c]1ccnnn1 | 98.7 |
| C-H | [CH2][Si](C)(C)c1ccnnn1 + [H] | 101.2 |
| C-H | C[Si](C)(C)c1c[c]nnn1 + [H] | 106.1 |
| C-H | C[Si](C)(C)c1[c]cnnn1 + [H] | 109.7 |

**C[Si](C)(C)c1ccns1**

| bond | radicals formed | bond dissociation enthalpy (kcal/mol) |
| --- | --- | --- |
| C-Si | [CH3] + C[Si](C)c1ccns1 | 91.8 |
| C-H | [CH2][Si](C)(C)c1ccns1 + [H] | 101.5 |
| C-H | C[Si](C)(C)c1c[c]ns1 + [H] | 110.7 |
| C-Si | C[Si](C)C + [c]1ccns1 | 112.2 |
| C-H | C[Si](C)(C)c1[c]cns1 + [H] | 115.3 |

**C[Si](C)(C)c1ccoc1**

| bond | radicals formed | bond dissociation enthalpy (kcal/mol) |
| --- | --- | --- |
| C-Si | [CH3] + C[Si](C)c1ccoc1 | 92.1 |
| C-H | [CH2][Si](C)(C)c1ccoc1 + [H] | 101.4 |
| C-Si | C[Si](C)C + [c]1ccoc1 | 113.2 |
| C-H | C[Si](C)(C)c1[c]coc1 + [H] | 119.0 |
| C-H | C[Si](C)(C)c1[c]occ1 + [H] | 119.0 |
| C-H | C[Si](C)(C)c1c[c]oc1 + [H] | 119.5 |